Bond lengths and angles (calculated, isolated molecules, atoms numbered as in the SMILES, hydrogens last):

COC(=O)[C@@H]1CCC[C@H](SCc2ccoc2)C1

bond     length (Å)
C1-O2    1.431
O2-C3    1.345
C3=O4    1.205
C3-C5    1.508
C5-C6    1.523
C6-C7    1.524
C7-C8    1.526
C8-C9    1.523
C9-S10   1.812
S10-C11  1.818
C11-C12  1.488
C12:C13  1.436
C13:C14  1.353
C14:O15  1.360
O15:C16  1.360
C9-C17   1.525
C17-C5   1.536
C16:C12  1.357

angle       value (degrees)
C1-O2-C3    114.4
O2-C3-O4    123.2
O2-C3-C5    111.3
O4-C3-C5    125.5
C3-C5-C6    111.4
C3-C5-C17   108.9
C6-C5-C17   111.1
C5-C6-C7    110.7
C6-C7-C8    111.1
C7-C8-C9    110.6
C8-C9-S10   113.1
C8-C9-C17   110.9
S10-C9-C17  107.5
C9-S10-C11  100.6

CP(C)COC(=N)Cc1ccc(F)cc1

bond     length (Å)
C1-P2    1.834
P2-C3    1.836
P2-C4    1.844
C4-O5    1.440
O5-C6    1.345
C6=N7    1.269
C6-C8    1.509
C8-C9    1.509
C9:C10   1.394
C10:C11  1.390
C11:C12  1.383
C12-F13  1.343
C12:C14  1.383
C14:C15  1.390
C15:C9   1.394

angle        value (degrees)
C1-P2-C3     99.4
C1-P2-C4     100.7
C3-P2-C4     99.3
P2-C4-O5     114.5
C4-O5-C6     117.4
O5-C6-N7     122.4
O5-C6-C8     109.7
N7-C6-C8     127.9
C6-C8-C9     110.6
C8-C9-C10    120.3
C8-C9-C15    120.9
C10-C9-C15   118.8
C9-C10-C11   121.1
C10-C11-C12  118.4

FC(F)(F)c1ccc([C@@H]2C[C@@H]2[C@@H]2CO2)cc1

bond     length (Å)
F1-C2    1.343
C2-F3    1.339
C2-F4    1.337
C2-C5    1.498
C5:C6    1.392
C6:C7    1.386
C7:C8    1.397
C8-C9    1.490
C9-C10   1.502
C10-C11  1.500
C11-C12  1.490
C12-C13  1.462
C13-O14  1.431
C8:C15   1.391
C15:C16  1.390
C16:C5   1.388
C11-C9   1.512
O14-C12  1.427

angle      value (degrees)
F1-C2-F3   106.5
F1-C2-F4   106.8
F1-C2-C5   111.8
F3-C2-F4   107.3
F3-C2-C5   111.9
F4-C2-C5   112.3
C2-C5-C6   119.3
C2-C5-C16  120.4
C6-C5-C16  120.3
C5-C6-C7   119.6
C6-C7-C8   120.9
C7-C8-C9   119.4
C7-C8-C15  118.7
C9-C8-C15  121.9

FC(F)(F)c1ccc([C@@H]2C[C@@H]2[C@H]2CO2)cc1

bond     length (Å)
F1-C2    1.338
C2-F3    1.337
C2-F4    1.343
C2-C5    1.499
C5:C6    1.391
C6:C7    1.388
C7:C8    1.396
C8-C9    1.491
C9-C10   1.501
C10-C11  1.506
C11-C12  1.482
C12-C13  1.461
C13-O14  1.432
C8:C15   1.394
C15:C16  1.389
C16:C5   1.390
C11-C9   1.509
O14-C12  1.434

angle      value (degrees)
F1-C2-F3   107.4
F1-C2-F4   106.7
F1-C2-C5   112.0
F3-C2-F4   106.7
F3-C2-C5   112.1
F4-C2-C5   111.6
C2-C5-C6   119.9
C2-C5-C16  119.7
C6-C5-C16  120.3
C5-C6-C7   119.7
C6-C7-C8   120.6
C7-C8-C9   120.3
C7-C8-C15  118.9
C9-C8-C15  120.8